**Computed bond lengths and angles (isolated molecules, atoms numbered as in the SMILES, hydrogens last)**

N#CN(CCO)C(=O)O

bond	length (Å)
N1#C2	1.159
C2-N3	1.344
N3-C4	1.466
C4-C5	1.517
C5-O6	1.410
N3-C7	1.382
C7=O8	1.205
C7-O9	1.334

angle	value (degrees)
N1-C2-N3	176.0
C2-N3-C4	118.6
C2-N3-C7	121.5
C4-N3-C7	118.8
N3-C4-C5	111.9
C4-C5-O6	112.5
N3-C7-O8	123.4
N3-C7-O9	111.3
O8-C7-O9	125.3

N#CN(Oc1ccccc1)C(=O)O

bond	length (Å)
N1#C2	1.159
C2-N3	1.344
N3-O4	1.381
O4-C5	1.397
C5:C6	1.387
C6:C7	1.387
C7:C8	1.393
C8:C9	1.387
C9:C10	1.394
N3-C11	1.398
C11=O12	1.192
C11-O13	1.337
C10:C5	1.383

angle	value (degrees)
N1-C2-N3	177.7
C2-N3-O4	115.2
C2-N3-C11	124.4
O4-N3-C11	115.5
N3-O4-C5	113.0
O4-C5-C6	113.8
O4-C5-C10	124.1
C6-C5-C10	122.1
C5-C6-C7	118.8
C6-C7-C8	120.4
C7-C8-C9	119.6
C8-C9-C10	120.8
C9-C10-C5	118.3
N3-C11-O12	123.6

N#CN([SiH3])C(=O)O

bond	length (Å)
N1#C2	1.159
C2-N3	1.347
N3-Si4	1.784
N3-C5	1.386
C5=O6	1.205
C5-O7	1.332

angle	value (degrees)
N1-C2-N3	177.3
C2-N3-Si4	123.2
C2-N3-C5	121.0
Si4-N3-C5	115.8
N3-C5-O6	120.9
N3-C5-O7	113.1
O6-C5-O7	125.9

N#Cc1ccc(N(C(=O)O)C(F)(F)F)cc1

bond	length (Å)
N1#C2	1.158
C2-C3	1.435
C3:C4	1.396
C4:C5	1.387
C5:C6	1.390
C6-N7	1.436
N7-C8	1.386
C8=O9	1.199
C8-O10	1.344
N7-C11	1.425
C11-F12	1.329
C11-F13	1.322
C11-F14	1.334
C6:C15	1.388
C15:C16	1.386
C16:C3	1.396

angle	value (degrees)
N1-C2-C3	179.8
C2-C3-C4	119.8
C2-C3-C16	119.7
C4-C3-C16	120.5
C3-C4-C5	119.6
C4-C5-C6	119.6
C5-C6-N7	119.8
C5-C6-C15	121.1
N7-C6-C15	119.1
C6-N7-C8	121.5
C6-N7-C11	119.1
C8-N7-C11	117.4
N7-C8-O9	125.0
N7-C8-O10	110.3